Computed enthalpies of isomers (isolated molecules, 298.15 K, machine-learned potential, ±1 kJ/mol):

C11H8F3NO2

isomer: ΔH relative to the lowest isomer listed (kJ/mol)
O=[N+]([O-])/C=C/C=C/c1ccc(C(F)(F)F)cc1: 0
O=[N+]([O-])/C=C\C=C\c1ccc(C(F)(F)F)cc1: 7
O=[N+]([O-])/C=C/C=C\c1ccc(C(F)(F)F)cc1: 10
O=[N+]([O-])/C=C\C=C/c1ccc(C(F)(F)F)cc1: 20

C13H16O

C=CCOC/C=C/c1ccc(C)cc1: 0
C=CCOC/C=C\c1ccc(C)cc1: 4

C11H12O2

C/C=C/c1cccc(OC(C)=O)c1: 0
C/C=C\c1cccc(OC(C)=O)c1: 6